Calculated positions (Å) and forces (meV/Å, ±9), distorted molecules. Atoms in the order of the SMILES, hydrogens last

C=CC[C@@H]1C[C@@H]1/C=C/c1cccs1

Energy above the relaxed shape: 2061 meV

atom  x (Å)   y (Å)   z (Å)   Fx (meV/Å)  Fy (meV/Å)  Fz (meV/Å)
C1    2.189   0.040   3.395   -404        1790        1775
C2    1.386   0.238   2.396   -1706       816         -1224
C3    0.353   1.327   2.238   -16         -1064       -69
C4    0.697   2.225   1.022   -32         476         5889
C5    -0.495  2.923   0.399   3476        3757        -1528
C6    0.320   1.871   -0.249  -2137       -3271       -4147
C7    -0.376  0.563   -0.553  173         -360        -804
C8    -0.050  -0.194  -1.684  -5915       -897        6643
C9    -0.766  -1.430  -1.950  -559        -1498       -185
C10   -0.543  -2.292  -3.006  3031        2254        -2723
C11   -1.335  -3.442  -3.118  -7          -1816       -232
C12   -2.154  -3.562  -2.047  491         2088        860
S13   -2.029  -2.177  -0.924  750         -402        -1457
H14   2.147   0.701   4.244   28          146         324
H15   2.885   -0.708  3.438   1536        -1779       -87
H16   1.445   -0.391  1.577   198         -1384       -1615
H17   0.449   1.835   3.178   -453        1028        313
H18   -0.697  0.876   2.198   1407        658         -131
H19   1.645   2.712   1.219   -184        362         -361
H20   -0.287  3.995   -0.002  -695        -2030       842
H21   -1.440  2.709   0.719   -2138       -537        863
H22   0.951   2.151   -1.039  727         519         -965
H23   -1.224  0.315   0.190   1447        -66         -1547
H24   0.631   0.081   -2.307  4209        1721        -3728
H25   0.293   -1.979  -3.836  -2181       -898        2136
H26   -1.244  -4.294  -3.859  -15         1518        825
H27   -2.814  -4.327  -1.806  -1029       -1131       332

CC#CCC(=O)O/N=C/C1CCC1

Energy above the relaxed shape: 565 meV

atom  x (Å)   y (Å)   z (Å)   Fx (meV/Å)  Fy (meV/Å)  Fz (meV/Å)
C1    -6.479  -0.052  1.550   -548        207         2110
C2    -5.067  0.222   1.601   4178        948         -152
C3    -3.848  0.476   1.605   -4016       -946        -143
C4    -2.423  0.719   1.595   -181        -1082       589
C5    -1.729  0.130   0.395   172         3           -2898
O6    -2.224  -0.331  -0.623  875         698         2417
O7    -0.366  0.361   0.561   -528        -279        83
N8    0.423   -0.078  -0.545  -2030       -191        -267
C9    1.634   0.082   -0.286  1257        832         2893
C10   2.635   -0.322  -1.234  1620        355         -1660
C11   3.776   0.735   -1.575  -1161       -1712       -2032
C12   4.804   -0.400  -1.659  -2030       -963        687
C13   3.782   -1.259  -0.810  810         1686        1165
H14   -6.736  -0.644  0.721   -284        -767        -1093
H15   -7.061  0.869   1.524   34          -10         -47
H16   -6.776  -0.600  2.482   130         402         -815
H17   -2.251  1.774   1.662   457         611         -122
H18   -1.982  0.251   2.483   79          230         -85
H19   1.974   0.498   0.725   -508        -494        -1335
H20   2.147   -0.673  -2.150  168         80          132
H21   3.597   1.308   -2.469  0           238         -328
H22   3.931   1.385   -0.797  466         1449        2049
H23   5.758   -0.266  -1.238  1116        272         422
H24   4.872   -0.831  -2.639  120         19          -588
H25   3.681   -2.287  -0.986  -137        -1408       -346
H26   3.984   -1.098  0.274   -60         -180        -634

C=C(C)CSSCS(C)(=O)=O

Energy above the relaxed shape: 3574 meV

atom  x (Å)   y (Å)   z (Å)   Fx (meV/Å)  Fy (meV/Å)  Fz (meV/Å)
C1    1.455   -1.376  0.555   5193        4318        3537
C2    0.502   -2.005  0.025   -1495       -347        -1678
C3    0.955   -2.896  -0.971  -4957       -5473       -6133
C4    -0.892  -1.664  0.347   -1184       -4517       -1962
S5    -1.937  -1.007  -0.996  203         -15         846
S6    -1.002  0.692   -1.538  751         -841        -1138
C7    -1.582  2.038   -0.557  6300        -1507       762
S8    -0.540  2.321   0.933   -4230       -3050       -566
C9    1.045   2.425   0.320   1993        3845        1598
O10   -0.667  1.090   1.714   836         1460        -496
O11   -1.103  3.523   1.444   884         1064        629
H12   1.206   -0.582  1.290   579         -536        -348
H13   2.565   -1.524  0.280   -1996       151         587
H14   0.393   -3.971  -0.861  1743        1929        239
H15   1.991   -3.061  -1.332  -778        618         801
H16   0.168   -2.754  -2.101  2506        230         2852
H17   -0.981  -1.272  1.266   -98         2807        2735
H18   -1.387  -2.654  0.652   124         744         -1178
H19   -2.486  1.841   -0.304  -5901       -632        1978
H20   -1.420  2.811   -1.184  -17         2980        -1788
H21   1.170   3.351   -0.350  -373        -1477       882
H22   1.378   1.530   -0.136  294         -843        -130
H23   1.569   2.726   1.334   -377        -908        -2029